## Tautomers, calculated (gas phase, 298.15 K, from a machine-learned potential, ±1.5 kJ/mol)

{"tautomer_a": "C=C(C=CO)S(C)(=O)=O", "tautomer_b": "C=C(CC=O)S(C)(=O)=O", "delta_h_a_to_b_kj_per_mol": -5.3, "delta_g_a_to_b_kj_per_mol": -9.2}
{"tautomer_a": "C=C(C=CS)CC#N", "tautomer_b": "C=C(CC#N)CC=S", "delta_h_a_to_b_kj_per_mol": 20.8, "delta_g_a_to_b_kj_per_mol": 19.7}
{"tautomer_a": "C=C(C=CS)CCl", "tautomer_b": "C=C(CCl)CC=S", "delta_h_a_to_b_kj_per_mol": 19.7, "delta_g_a_to_b_kj_per_mol": 19.0}
{"tautomer_a": "C=C(O)C=CCC#N", "tautomer_b": "CC(=O)C=CCC#N", "delta_h_a_to_b_kj_per_mol": -39.1, "delta_g_a_to_b_kj_per_mol": -42.0}
{"tautomer_a": "C=C(O)C=CCC#N", "tautomer_b": "CC(=O)CC=CC#N", "delta_h_a_to_b_kj_per_mol": -41.2, "delta_g_a_to_b_kj_per_mol": -44.6}
{"tautomer_a": "C=C(O)C=CCC#N", "tautomer_b": "CC(O)=CC=CC#N", "delta_h_a_to_b_kj_per_mol": -22.8, "delta_g_a_to_b_kj_per_mol": -23.8}
{"tautomer_a": "C=C(O)C=CCC#N", "tautomer_b": "C=C(O)CC=CC#N", "delta_h_a_to_b_kj_per_mol": 7.5, "delta_g_a_to_b_kj_per_mol": 7.0}
{"tautomer_a": "C=C(O)C=COC", "tautomer_b": "COC=CC(C)=O", "delta_h_a_to_b_kj_per_mol": -50.6, "delta_g_a_to_b_kj_per_mol": -52.5}
{"tautomer_a": "C=CC(=C)C(N)=O", "tautomer_b": "C=CC(=C)C(=N)O", "delta_h_a_to_b_kj_per_mol": 46.8, "delta_g_a_to_b_kj_per_mol": 48.9}
{"tautomer_a": "C=CC(=C)CC(C)=O", "tautomer_b": "C=CC(C)=CC(C)=O", "delta_h_a_to_b_kj_per_mol": -8.3, "delta_g_a_to_b_kj_per_mol": -10.2}
{"tautomer_a": "C=CC(=C)CC(C)=O", "tautomer_b": "C=CC(=C)CC(=C)O", "delta_h_a_to_b_kj_per_mol": 51.0, "delta_g_a_to_b_kj_per_mol": 53.5}
{"tautomer_a": "C=CC(=C)CC(C)=O", "tautomer_b": "C=CC(=C)C=C(C)O", "delta_h_a_to_b_kj_per_mol": 31.1, "delta_g_a_to_b_kj_per_mol": 32.7}
{"tautomer_a": "C=CC(=C)CC(C)=O", "tautomer_b": "C=CC(C)=CC(=C)O", "delta_h_a_to_b_kj_per_mol": 39.1, "delta_g_a_to_b_kj_per_mol": 40.2}
{"tautomer_a": "C=CC(=C)N", "tautomer_b": "C=CC(C)=N", "delta_h_a_to_b_kj_per_mol": -13.5, "delta_g_a_to_b_kj_per_mol": -14.3}